## Calculated electron affinities of radicals (gas phase, 298.15 K, ±0.4 kcal/mol)

radical	anion	electron affinity (kcal/mol)
CC(O)C[CH]C#N	CC(O)C[CH-]C#N	41.9
CC([O])CCC#N	CC([O-])CCC#N	58.0